## Reaction thermochemistry, computed (isolated molecules, 298.15 K, machine-learned potential, ±2 kJ/mol)

| reaction | reaction enthalpy (kJ/mol) |
| --- | --- |
| C#CCNCN(C)C + methane (C) = acetylene (C#C) + CCNCN(C)C | 27 |
| C#CCNCN(C)C + chlorine (ClCl) = C#CC(Cl)NCN(C)C + hydrogen chloride (Cl) | -133 |